Bonds broken and formed (computed, isolated molecules, 298.15 K, bond dissociation enthalpies in kcal/mol, machine-learned potential, ±0.6 kcal/mol):

COc1ccnc(NC(C)=O)c1 + OO (hydrogen peroxide) -> CC(=O)NO + COc1ccnc(O)c1: ΔH -23.7 kcal/mol
  broken: N-C in COc1ccnc(NC(C)=O)c1 111.7, O-O in OO (hydrogen peroxide) 50.1
  formed: N-O in CC(=O)NO 70.3, C-O in COc1ccnc(O)c1 115.2

COc1ccnc(OC(C)=O)c1 + N (ammonia) -> CN (methylamine) + COc1ccnc(OC=O)c1: ΔH 17.4 kcal/mol
  broken: C-C in COc1ccnc(OC(C)=O)c1 92.0, N-H in N (ammonia) 107.2
  formed: C-N in CN (methylamine) 84.2, C-H in COc1ccnc(OC=O)c1 97.6